Geometry (computed, isolated molecules, Å, at the energy minimum):

17
C6H9BS
H 2.0534 -1.3732 -1.2703
H -1.2451 -3.9909 -0.2566
C 1.0854 -1.6763 -0.8989
C -0.1974 2.8711 1.1856
H 1.4416 1.1866 -0.5453
H -0.9919 3.5671 1.4516
C 0.6106 -3.0042 -0.9127
S -1.2395 -1.5899 0.1326
H 1.1620 -3.8504 -1.2916
H -1.5354 1.1977 0.8332
B 0.3842 0.7427 -0.2008
C 0.1940 -0.7638 -0.3589
C -0.6504 -3.1006 -0.3759
C -0.7196 1.7175 0.3247
H 0.5765 3.4280 0.6581
H -1.1687 2.1372 -0.5875
H 0.2403 2.5014 2.1128

Structure: CCBc1cccs1

23
C7H15B
C 1.3666 0.7084 0.8735
H -1.9878 0.9511 -1.5314
H 0.9897 -0.0357 -1.8074
C -0.9858 -0.9064 -2.0219
H 0.4304 1.7594 2.5435
C 0.2361 -0.3957 0.8935
H -1.6579 -1.1683 -2.8415
H 1.2413 1.5647 0.2097
H 0.5003 -1.3140 0.3707
H 0.0334 0.6590 -3.1122
C 0.2739 -0.2711 -2.5955
H -0.5043 -0.4878 3.0384
H 1.0802 -1.2214 2.7417
C 0.4011 -0.4259 2.4374
H 2.3359 0.2552 0.6720
C 1.1207 0.9357 2.3777
H 0.7664 -0.9318 -3.3080
B -1.0274 0.3189 0.3415
H -2.6666 -0.4240 -0.7428
H 1.9945 1.0731 3.0103
H -1.5130 1.1852 1.0160
H -0.7276 -1.8449 -1.5269
C -1.7001 0.0162 -1.0382

Structure: CCCBC1CCC1